## Computed tautomeric equilibria (isolated molecules, 298.15 K, from a machine-learned potential, ±0.6 kcal/mol)

{"tautomer_a": "O=[N+]([O-])c1ccc(C=C(O)OO)cc1", "tautomer_b": "O=C(Cc1ccc([N+](=O)[O-])cc1)OO", "delta_h_a_to_b_kcal_per_mol": -21.5, "delta_g_a_to_b_kcal_per_mol": -21.0}